# Bonds broken and formed (computed, isolated molecules, 298.15 K, bond dissociation enthalpies in kJ/mol, from a machine-learned potential, ±2 kJ/mol)

COC(O)(Cl)CC=O + water (O) → O=CCO + COC(O)Cl; broken C-C in COC(O)(Cl)CC=O 351.3, O-H in water (O) 496.4; formed C-O in O=CCO 369.5, C-H in COC(O)Cl 405.0; ΔH 847.7 - 774.5 = 73.2 kJ/mol

C=CCC(N)C#N + hydrogen peroxide (OO) → water (O) + C=C(O)CC(N)C#N; broken H-C in C=CCC(N)C#N 455.5, O-O in hydrogen peroxide (OO) 209.5; formed H-O in water (O) 496.4, C-O in C=C(O)CC(N)C#N 465.0; ΔH 665.0 - 961.4 = -296.4 kJ/mol